Heats of reaction, computed (isolated molecules, 298.15 K, ±3 kJ/mol):

reaction	reaction enthalpy (kJ/mol)	ΔG (kJ/mol)	log10 K
CC(S)CCc1ccccc1 + C = CCC(C)S + Cc1ccccc1	16	2	-0.4
CC(S)CCc1ccccc1 + O[N+](=O)[O-] = CC(S)CCc1cccc([N+](=O)[O-])c1 + O	-126	-121	21.2
CC(S)CCc1ccccc1 + ClCl = CC(S)CC(Cl)c1ccccc1 + Cl	-126	-123	21.6
CC(S)CCc1ccccc1 + ClCl = CC(S)(Cl)CCc1ccccc1 + Cl	-123	-120	21.0
CC(S)CCc1ccccc1 + ClCl = CC(S)CCc1ccc(Cl)cc1 + Cl	-122	-120	21.0
CC(S)CCc1ccccc1 + ClCl = CC(S)CCc1ccccc1Cl + Cl	-123	-120	21.0
CC(S)CCc1ccccc1 + O[N+](=O)[O-] = CC(S)CCc1ccc([N+](=O)[O-])cc1 + O	-129	-123	21.5
CC(S)CCc1ccccc1 + C = CCCc1ccccc1 + CCS	24	11	-2.0
CC(=O)OC(C)C(C)(C)C + ClCl = CC(OC(=O)CCl)C(C)(C)C + Cl	-98	-93	16.4
CC(=O)OC(C)C(C)(C)C + C = CC + CC(=O)OC(C)C(C)C	19	13	-2.3
CC(=O)OC(C)C(C)(C)C + O = CC(=O)O + CC(O)C(C)(C)C	19	13	-2.3
CC(=O)OC(C)C(C)(C)C + C = CC + CC(=O)OCC(C)(C)C	21	16	-2.7
CC(=O)OC(C)C(C)(C)C + ClCl = CC(=O)OC(C)C(C)(C)CCl + Cl	-120	-116	20.3
O=CC1(C(F)F)COC1F + C = CC1(C=O)COC1F + FCF	18	10	-1.8
O=CC1(C(F)F)COC1F + C = C=O + CC1(C(F)F)COC1F	22	18	-3.2
O=CC1(C(F)F)COC1F + ClCl = O=CC1(C(F)F)C(F)OC1Cl + Cl	-124	-121	21.2
O=CC1(C(F)F)COC1F + OO = O=C(O)C1(C(F)F)COC1F + O	-369	-362	63.5
O=CC1(C(F)F)COC1F + CO = COC(O)C1(C(F)F)COC1F	-61	-5	0.9
O=CC1(C(F)F)COC1F + CN = CN=CC1(C(F)F)COC1F + O	-32	-26	4.5
O=CC1(C(F)F)COC1F + ClCl = O=CC1(C(F)(F)Cl)COC1F + Cl	-120	-117	20.4
O=CC1(C(F)F)COC1F + C#N = N#CC(O)C1(C(F)F)COC1F	-63	-13	2.2
COC(=O)C=CC(=O)O + O = COC(=O)C(O)CC(=O)O	-42	6	-1.1
COC(=O)C=CC(=O)O + CO = COC(=O)C=CC(=O)OC + O	-22	-16	2.7
COC(=O)C=CC(=O)O + Cl = COC(=O)C(Cl)CC(=O)O	-50	-5	0.9
COC(=O)C=CC(=O)O + Br = COC(=O)C(Br)CC(=O)O	-61	-16	2.8
COC(=O)C=CC(=O)O + C = CC=CC(=O)O + COC=O	27	18	-3.2
COC(=O)C=CC(=O)O + CN = CNC(=O)C=CC(=O)OC + O	-33	-31	5.4
COC(=O)C=CC(=O)O + O = COC(=O)CC(O)C(=O)O	-49	3	-0.6
COC(=O)C=CC(=O)O + C=CC=C = COC(=O)C1CC=CCC1C(=O)O	-169	-106	18.6
C=CCCC(O)(OC)c1ccc(OC)cc1 + C=CC=C = COc1ccc(C(O)(CCC2CC=CCC2)OC)cc1	-163	-101	17.7
C=CCCC(O)(OC)c1ccc(OC)cc1 = C=CCC=C(OC)c1ccc(OC)cc1 + O	63	14	-2.5
C=CCCC(O)(OC)c1ccc(OC)cc1 + C = C=CCC + COc1ccc(C(C)(O)OC)cc1	15	2	-0.4
C=CCCC(O)(OC)c1ccc(OC)cc1 + Cl = COc1ccc(C(O)(CCC(C)Cl)OC)cc1	-74	-27	4.8
C=CCCC(O)(OC)c1ccc(OC)cc1 + O = COc1ccc(C(O)(CCC(C)O)OC)cc1	-49	-4	0.7
C=CCCC(O)(OC)c1ccc(OC)cc1 + Br = COc1ccc(C(O)(CCCCBr)OC)cc1	-70	-25	4.4
C=CCCC(O)(OC)c1ccc(OC)cc1 + O[N+](=O)[O-] = C=CCCC(O)(OC)c1ccc(OC)cc1[N+](=O)[O-] + O	-102	-93	16.3
C=CCCC(O)(OC)c1ccc(OC)cc1 + ClCl = C=CCCC(O)(OC)c1ccc(OC)cc1Cl + Cl	-109	-106	18.6
CC(=O)NC(Br)CCO = CC(=O)NC=CCO + Br	69	24	-4.2
CC(=O)NC(Br)CCO + O = CC(=O)O + NC(Br)CCO	9	5	-0.9
CC(=O)NC(Br)CCO = CC(=O)NC(Br)CC=O + [H][H]	80	44	-7.6
CC(=O)NC(Br)CCO + Cl = CC(=O)NC(Cl)CCO + Br	9	8	-1.5
CC(=O)NC(Br)CCO + ClCl = O=C(CCl)NC(Br)CCO + Cl	-110	-105	18.4
CC(=O)NC(Br)CCO + C = CC(=O)NC(C)Br + CCO	22	11	-1.9
CC(=O)NC(Br)CCO = C=CC(Br)NC(C)=O + O	52	4	-0.7
CC(=O)NC(Br)CCO + ClCl = CC(=O)NC(Br)CC(O)Cl + Cl	-140	-132	23.2
C=CC(OC=CC(=C)C)S(C)(=O)=O + C=C = C=CC(OC1C=C(C)CCC1)S(C)(=O)=O	-178	-120	21.0
C=CC(OC=CC(=C)C)S(C)(=O)=O + Br = C=CC(OC=CC(C)CBr)S(C)(=O)=O	-44	4	-0.7
C=CC(OC=CC(=C)C)S(C)(=O)=O + BrBr = C=CC(OC=CC(C)(Br)CBr)S(C)(=O)=O	-101	-50	8.8
C=CC(OC=CC(=C)C)S(C)(=O)=O + Cl = C=CC(OCC(Cl)C(=C)C)S(C)(=O)=O	-41	3	-0.6
C=CC(OC=CC(=C)C)S(C)(=O)=O + C = C=C(C)C=COCS(C)(=O)=O + C=CC	20	10	-1.7
C=CC(OC=CC(=C)C)S(C)(=O)=O + Cl = C=C(C)C=COC(CCCl)S(C)(=O)=O	-68	-23	4.1
C=CC(OC=CC(=C)C)S(C)(=O)=O + ClCl = C=CC(Cl)(OC=CC(=C)C)S(C)(=O)=O + Cl	-120	-116	20.4
C=CC(OC=CC(=C)C)S(C)(=O)=O + O = C=CC(OC=CC(C)(C)O)S(C)(=O)=O	-34	12	-2.1
OCC=CC=CC1CO1 + ClCl = OCC=CC=CC1OC1Cl + Cl	-128	-126	22.0
OCC=CC=CC1CO1 + C = CC=CC=CC1CO1 + CO	20	11	-1.9
OCC=CC=CC1CO1 + C=CC=C = OCC1CC=CCC1C=CC1CO1	-151	-87	15.3
OCC=CC=CC1CO1 + ClCl = OCC=CC=CC1(Cl)CO1 + Cl	-126	-123	21.6
OCC=CC=CC1CO1 + Cl = OCC(Cl)CC=CC1CO1	-51	-2	0.3
OCC=CC=CC1CO1 + C = C=CC1CO1 + CC=CCO	37	28	-4.9
OCC=CC=CC1CO1 + C=C = OCC1C=CC(C2CO2)CC1	-163	-101	17.7
OCC=CC=CC1CO1 + [H][H] = OCC=CCCC1CO1	-100	-64	11.2
CP(C)CN=C[Si](C)(C)C + [H][H] = CP(C)CNC[Si](C)(C)C	-86	-49	8.7
CP(C)CN=C[Si](C)(C)C + ClCl = CP(C)CN=C[Si](C)(C)CCl + Cl	-101	-100	17.5
CP(C)CN=C[Si](C)(C)C + ClCl = CP(C)C(Cl)N=C[Si](C)(C)C + Cl	-131	-128	22.5
CN(C)c1cc(CN)on1 + ClCl = CN(C)c1noc(CN)c1Cl + Cl	-103	-100	17.5
CN(C)c1cc(CN)on1 + C = CN + Cc1cc(N(C)C)no1	14	6	-1.0
CN(C)c1cc(CN)on1 + ClCl = CN(C)c1cc(C(N)Cl)on1 + Cl	-133	-129	22.6
CN(C)c1cc(CN)on1 + O[N+](=O)[O-] = CN(C)c1noc(CN)c1[N+](=O)[O-] + O	-102	-93	16.2
CN(C)c1cc(CN)on1 + ClCl = CN(CCl)c1cc(CN)on1 + Cl	-136	-133	23.3
FC(F)c1cc[nH]n1 + ClCl = FC(F)c1n[nH]cc1Cl + Cl	-100	-98	17.1
FC(F)c1cc[nH]n1 + ClCl = FC(F)(Cl)c1cc[nH]n1 + Cl	-115	-111	19.4
FC(F)c1cc[nH]n1 + ClCl = FC(F)c1cc(Cl)[nH]n1 + Cl	-107	-105	18.5
FC(F)c1cc[nH]n1 + O[N+](=O)[O-] = O=[N+]([O-])c1c[nH]nc1C(F)F + O	-96	-89	15.6
FC(F)c1cc[nH]n1 + O[N+](=O)[O-] = O=[N+]([O-])c1cc(C(F)F)n[nH]1 + O	-103	-97	17.0